## Computed deprotonation enthalpy by substituent (gas phase, 298.15 K, ±3 kJ/mol)

substituent	molecule	product	deprotonation enthalpy (kJ/mol)
carbamoyl	NC(=O)COC(=O)C(O)Cc1ccccc1	NC(=O)COC(=O)C([O-])Cc1ccccc1	1447.1
methylsulfonyl	CS(=O)(=O)COC(=O)C(O)Cc1ccccc1	CS(=O)(=O)COC(=O)C([O-])Cc1ccccc1	1480.9
carboxy	O=C(O)COC(=O)C(O)Cc1ccccc1	O=C(O)COC(=O)C([O-])Cc1ccccc1	1482.2
nitro	O=C(OC[N+](=O)[O-])C(O)Cc1ccccc1	O=C(OC[N+](=O)[O-])C([O-])Cc1ccccc1	1484.3
cyano	N#CCOC(=O)C(O)Cc1ccccc1	N#CCOC(=O)C([O-])Cc1ccccc1	1493.7
bromo	O=C(OCBr)C(O)Cc1ccccc1	O=C(OCBr)C([O-])Cc1ccccc1	1497.6
formyl	O=CCOC(=O)C(O)Cc1ccccc1	O=CCOC(=O)C([O-])Cc1ccccc1	1498.3
acetamido	CC(=O)NCOC(=O)C(O)Cc1ccccc1	CC(=O)NCOC(=O)C([O-])Cc1ccccc1	1501.0
trifluoromethyl	O=C(OCC(F)(F)F)C(O)Cc1ccccc1	O=C(OCC(F)(F)F)C([O-])Cc1ccccc1	1501.5
acetyl	CC(=O)COC(=O)C(O)Cc1ccccc1	CC(=O)COC(=O)C([O-])Cc1ccccc1	1501.9
fluoro	O=C(OCF)C(O)Cc1ccccc1	O=C(OCF)C([O-])Cc1ccccc1	1503.6
chloro	O=C(OCCl)C(O)Cc1ccccc1	O=C(OCCl)C([O-])Cc1ccccc1	1505.3
acetoxy	CC(=O)OCOC(=O)C(O)Cc1ccccc1	CC(=O)OCOC(=O)C([O-])Cc1ccccc1	1505.6
mercapto	O=C(OCS)C(O)Cc1ccccc1	O=C(OCS)C([O-])Cc1ccccc1	1505.6
methylthio	CSCOC(=O)C(O)Cc1ccccc1	CSCOC(=O)C([O-])Cc1ccccc1	1505.7
hydroxymethyl	O=C(OCCO)C(O)Cc1ccccc1	O=C(OCCO)C([O-])Cc1ccccc1	1506.5
aminomethyl	NCCOC(=O)C(O)Cc1ccccc1	NCCOC(=O)C([O-])Cc1ccccc1	1508.0
methoxy	COCOC(=O)C(O)Cc1ccccc1	COCOC(=O)C([O-])Cc1ccccc1	1510.7
methoxycarbonyl	COC(=O)COC(=O)C(O)Cc1ccccc1	COC(=O)COC(=O)C([O-])Cc1ccccc1	1511.0
dimethylamino	CN(C)COC(=O)C(O)Cc1ccccc1	CN(C)COC(=O)C([O-])Cc1ccccc1	1513.2
tert-butyl	CC(C)(C)COC(=O)C(O)Cc1ccccc1	CC(C)(C)COC(=O)C([O-])Cc1ccccc1	1515.5
hydroxy	O=C(OCO)C(O)Cc1ccccc1	O=C(OCO)C([O-])Cc1ccccc1	1515.6
amino	NCOC(=O)C(O)Cc1ccccc1	NCOC(=O)C([O-])Cc1ccccc1	1516.3
ethynyl	C#CCOC(=O)C(O)Cc1ccccc1	C#CCOC(=O)C([O-])Cc1ccccc1	1517.1
cyclopropyl	O=C(OCC1CC1)C(O)Cc1ccccc1	O=C(OCC1CC1)C([O-])Cc1ccccc1	1520.5
isopropyl	CC(C)COC(=O)C(O)Cc1ccccc1	CC(C)COC(=O)C([O-])Cc1ccccc1	1521.8
vinyl	C=CCOC(=O)C(O)Cc1ccccc1	C=CCOC(=O)C([O-])Cc1ccccc1	1524.4
methyl	CCOC(=O)C(O)Cc1ccccc1	CCOC(=O)C([O-])Cc1ccccc1	1527.1
ethyl	CCCOC(=O)C(O)Cc1ccccc1	CCCOC(=O)C([O-])Cc1ccccc1	1527.7
H	COC(=O)C(O)Cc1ccccc1	COC(=O)C([O-])Cc1ccccc1	1528.3